**Electron affinities of radicals (computed, gas phase, 298.15 K, from a machine-learned potential, ±0.5 kcal/mol)**

radical                  anion                     electron affinity (kcal/mol)
COC(=O)[CH]NS(=O)(=O)CS  COC(=O)[CH-]NS(=O)(=O)CS  55.8
COC(=O)C[N]S(=O)(=O)CS   COC(=O)C[N-]S(=O)(=O)CS   79.8
COC(=O)CNS(=O)(=O)[CH]S  COC(=O)CNS(=O)(=O)[CH-]S  51.8
COC(=O)CNS(=O)(=O)C[S]   COC(=O)CNS(=O)(=O)C[S-]   70.4